Geometry and vibrations (calculated, isolated molecules, Å, at the energy minimum):

CP(C)c1ccc2c(OC(F)(F)F)cccc2c1, C13H12F3OP:

30
C13H12F3OP
H -0.341 -3.614 -0.006
H 0.722 -2.097 1.610
C -0.439 -0.374 -1.102
F -3.450 0.091 -3.753
C 0.509 -1.250 0.968
H 0.731 2.439 3.051
C 0.607 1.106 0.495
H 0.903 2.105 0.785
H -1.487 -3.974 -2.160
F -2.563 2.041 -3.949
C -2.580 0.945 -3.212
H 2.990 2.030 1.838
H 1.296 1.869 4.631
O -1.325 0.456 -3.179
P 1.765 0.193 2.955
H 3.804 1.446 3.300
H -0.198 1.223 3.950
C -0.556 -2.780 -0.661
C -1.469 -1.890 -2.710
C 0.894 0.011 1.355
F -3.039 1.254 -2.000
C -0.162 -1.480 -0.261
C 0.805 1.570 3.705
C -0.040 0.924 -0.698
C 3.245 1.141 2.415
H -0.249 1.765 -1.342
H 3.887 0.499 1.814
C -1.106 -0.631 -2.322
C -1.193 -2.980 -1.857
H -1.962 -2.038 -3.659

Frequencies (harmonic, cm-1): 26, 34, 46, 64, 97, 133, 158, 162, 196, 204, 224, 233, 278, 291, 315, 342, 390, 425, 438, 498, 506, 512, 552, 582, 607, 637, 644, 647, 690, 705, 723, 762, 764, 815, 825, 835, 845, 883, 888, 914, 914, 934, 940, 968, 988, 991, 1051, 1094, 1126, 1181, 1188, 1209, 1219, 1256, 1264, 1287, 1300, 1317, 1330, 1372, 1379, 1416, 1460, 1465, 1468, 1477, 1480, 1494, 1537, 1616, 1637, 1676, 3030, 3032, 3116, 3117, 3130, 3130, 3168, 3178, 3185, 3204, 3210, 3222
Zero-point energy: 139.6 kcal/mol
Entropy at 298.15 K (vibrations below 60 cm^-1 counted as 60): 546.2 J/(mol K)
Rotational constants (GHz): 0.750, 0.196, 0.168

CC(C)[C@H](N)C(=O)NCCc1ccccc1, C13H20N2O:

36
C13H20N2O
H 0.579 -2.694 3.065
H 3.729 3.230 0.147
C -1.941 1.307 -0.922
H -2.800 0.828 -1.388
O -1.050 -1.252 -1.599
C 2.662 1.771 -1.013
C -1.001 1.832 -2.018
C 0.036 -1.577 0.527
N 0.766 -0.617 1.358
N -1.301 0.364 -0.029
H -0.387 4.106 -0.647
H -2.304 -4.049 1.219
C 0.466 3.446 -0.748
H -2.303 2.131 -0.309
C 1.442 1.423 -1.588
H 0.728 -3.916 1.793
C 2.783 2.957 -0.298
C -0.842 -2.479 1.408
H -0.881 0.694 0.826
H -0.855 1.045 -2.754
H 3.516 1.118 -1.129
C 0.020 -3.306 2.358
H 0.687 -2.221 -0.076
C 1.681 3.797 -0.170
H -1.098 -4.038 -0.070
C 0.329 2.254 -1.461
C -1.715 -3.404 0.568
H -0.605 -3.979 2.944
H 1.770 4.725 0.376
H -2.393 -2.852 -0.078
H -1.492 2.671 -2.515
H 1.310 -1.099 2.059
H 1.417 -0.085 0.792
H 1.346 0.497 -2.142
C -0.815 -0.813 -0.483
H -1.483 -1.819 1.999

Frequencies (harmonic, cm-1): 19, 33, 44, 54, 71, 107, 124, 176, 212, 225, 234, 264, 306, 313, 340, 353, 367, 391, 414, 434, 460, 500, 549, 586, 628, 649, 677, 714, 758, 770, 777, 840, 862, 867, 899, 924, 933, 941, 959, 965, 980, 992, 1006, 1018, 1049, 1054, 1089, 1096, 1111, 1145, 1161, 1172, 1198, 1199, 1221, 1233, 1237, 1279, 1301, 1319, 1331, 1346, 1357, 1369, 1376, 1393, 1397, 1409, 1429, 1483, 1486, 1490, 1499, 1500, 1510, 1521, 1533, 1563, 1631, 1653, 1662, 1738, 3001, 3028, 3034, 3039, 3051, 3064, 3103, 3109, 3109, 3112, 3125, 3134, 3164, 3167, 3183, 3192, 3205, 3496, 3586, 3595
Zero-point energy: 198.4 kcal/mol
Entropy at 298.15 K (vibrations below 60 cm^-1 counted as 60): 539.7 J/(mol K)
Rotational constants (GHz): 0.936, 0.323, 0.274

C[C@H](N)c1[nH]cc(O[C@H](c2ccsn2)[C@H](O)OC2CCCC2)c1Cl, C16H22ClN3O3S:

46
C16H22ClN3O3S
C 2.059 2.079 2.552
H 4.410 -0.471 -3.053
H 2.122 -1.039 1.574
H 3.095 0.482 3.380
O -0.752 0.173 -2.528
H 0.168 -1.457 0.217
H -4.678 -0.083 -0.775
H -4.071 -1.412 0.200
O -1.945 -0.978 -0.895
C 1.706 -1.107 -1.215
H -0.609 -1.797 -2.231
C 1.111 0.844 0.917
C -5.384 -2.078 -1.418
H 3.479 4.320 1.904
C 3.620 -0.858 -2.431
C 3.768 3.864 2.849
C 1.208 2.143 1.475
O 0.333 0.572 -0.162
C -3.172 -2.707 -2.188
H -0.722 0.974 -1.991
H -6.256 -1.549 -1.798
C -4.338 -1.115 -0.815
C -3.093 -1.270 -1.682
N 2.998 2.501 4.717
H 4.128 4.649 3.515
Cl 0.410 3.544 0.894
N 2.478 0.788 2.649
C 2.577 3.142 3.466
H -3.126 -0.581 -2.531
H -4.836 -2.353 -3.503
C 2.469 -0.235 -2.034
C 1.912 0.011 1.665
C -0.759 -0.898 -1.630
H 1.773 3.871 3.613
H -5.740 -2.772 -0.658
C 0.371 -0.773 -0.608
H 2.176 0.768 -2.295
H -2.910 -3.378 -1.366
H -4.975 -3.872 -2.635
S 3.657 -2.427 -1.781
H -2.512 -2.915 -3.030
H 4.577 3.158 2.666
H 2.189 2.225 5.259
N 2.218 -2.303 -0.994
C -4.651 -2.837 -2.543
H 3.520 3.159 5.280

Frequencies (harmonic, cm-1): 3, 14, 19, 25, 28, 32, 53, 56, 78, 85, 95, 132, 136, 178, 183, 188, 212, 220, 243, 261, 289, 295, 309, 334, 368, 386, 436, 443, 461, 471, 483, 496, 557, 560, 606, 616, 638, 640, 664, 673, 689, 701, 714, 719, 765, 778, 781, 828, 830, 850, 852, 882, 899, 904, 910, 928, 937, 957, 973, 984, 1002, 1008, 1031, 1050, 1070, 1072, 1074, 1084, 1110, 1130, 1141, 1147, 1161, 1164, 1205, 1213, 1236, 1238, 1255, 1288, 1290, 1295, 1300, 1308, 1323, 1333, 1344, 1349, 1361, 1362, 1375, 1386, 1389, 1396, 1411, 1424, 1441, 1455, 1455, 1492, 1499, 1499, 1500, 1502, 1507, 1526, 1547, 1578, 1631, 1657, 3006, 3034, 3034, 3042, 3049, 3060, 3060, 3070, 3072, 3097, 3105, 3111, 3112, 3125, 3133, 3238, 3254, 3277, 3500, 3587, 3665, 3770
Zero-point energy: 235.7 kcal/mol
Entropy at 298.15 K (vibrations below 60 cm^-1 counted as 60): 701.4 J/(mol K)
Rotational constants (GHz): 0.255, 0.116, 0.090

C[C@H](N)c1[nH]cc(O[C@@H](c2ccsn2)[C@@H](O)OC2CCCC2)c1Cl, C16H22ClN3O3S:

46
C16H22ClN3O3S
Cl -2.135 2.079 2.135
H 0.561 -2.527 -4.305
C 1.668 1.577 1.354
H -1.846 -0.376 -2.401
C -0.868 -3.542 -3.017
O -0.093 -0.179 1.362
N 1.010 -3.577 1.191
H 1.020 6.408 2.702
H 2.593 1.099 1.090
C 0.267 -2.497 1.363
C 0.072 -1.381 -2.570
H 1.785 -1.012 1.574
S 0.123 -4.913 1.555
H 0.254 5.431 0.195
H -1.774 -1.928 1.984
N 1.602 2.926 1.623
H -1.343 -0.775 -4.048
C -0.026 4.722 2.210
H -2.755 -2.654 -3.727
C 0.403 -2.709 -3.239
N 1.178 5.409 2.690
H 2.170 -2.775 -0.316
C 1.198 -1.127 -0.486
H -0.835 4.721 2.948
C -0.447 2.166 1.857
H -2.553 -2.620 -1.984
H 1.470 -0.113 -0.790
O 2.317 -1.922 -0.752
H 1.386 5.131 3.641
C -0.529 5.418 0.952
C -1.282 -4.054 1.964
H -2.183 -4.549 2.289
C -1.359 -1.130 -3.017
H -0.787 -4.090 -2.079
C 0.331 3.297 1.933
H 0.762 -0.575 -2.834
H -0.820 6.446 1.174
C -1.059 -2.714 1.808
H 2.364 3.580 1.631
H -1.395 4.894 0.554
O 0.043 -1.533 -1.149
C 0.859 -1.162 1.012
C -2.026 -2.515 -2.931
C 0.390 1.081 1.494
H 1.303 -3.161 -2.832
H -1.018 -4.272 -3.810

Frequencies (harmonic, cm-1): 13, 16, 26, 30, 43, 46, 54, 57, 77, 91, 108, 125, 141, 169, 178, 210, 221, 240, 243, 282, 294, 308, 316, 332, 367, 381, 398, 444, 472, 482, 527, 560, 567, 596, 623, 624, 639, 652, 665, 678, 687, 694, 705, 709, 750, 772, 802, 816, 838, 858, 859, 882, 901, 910, 912, 925, 928, 930, 965, 1006, 1014, 1016, 1029, 1034, 1069, 1071, 1073, 1085, 1087, 1098, 1140, 1148, 1156, 1167, 1196, 1209, 1235, 1237, 1254, 1256, 1291, 1298, 1310, 1317, 1321, 1328, 1344, 1352, 1353, 1357, 1361, 1369, 1388, 1402, 1411, 1430, 1439, 1454, 1473, 1479, 1493, 1495, 1499, 1501, 1509, 1520, 1548, 1578, 1630, 1657, 3007, 3035, 3038, 3042, 3045, 3051, 3059, 3060, 3072, 3097, 3113, 3113, 3124, 3134, 3135, 3243, 3261, 3277, 3501, 3589, 3663, 3672
Zero-point energy: 235.8 kcal/mol
Entropy at 298.15 K (vibrations below 60 cm^-1 counted as 60): 695.3 J/(mol K)
Rotational constants (GHz): 0.319, 0.113, 0.102

CC(C)[C@H]1CC[C@H](/C=N/O)CC[C@@H]1C(=O)Cc1ncns1, C15H23N3O2S:

44
C15H23N3O2S
H -0.887 -1.121 2.076
H -0.809 1.274 -0.809
C 0.645 -0.223 -0.254
S -2.558 -0.849 -4.061
N -1.976 1.424 -3.170
C 1.081 -0.278 -1.733
H 0.629 1.278 3.180
C -2.985 0.015 -1.396
H 1.887 -2.288 -1.600
H -0.718 1.848 1.445
H 2.663 0.168 2.546
C -1.602 1.301 -4.476
C 0.798 -0.484 4.295
H 1.743 -0.323 4.813
H 2.442 -1.378 -3.007
H 1.520 1.528 0.703
C 2.191 -1.301 -1.949
C -2.533 0.298 -2.790
N -0.074 -1.260 4.800
C 0.569 0.200 2.982
C 1.740 -0.152 2.056
C -1.169 0.871 1.257
H -0.346 -2.348 6.289
C 1.684 0.447 0.652
O -1.749 -1.770 -0.421
H 3.102 -1.020 -1.418
H 0.546 -1.261 0.077
H -1.125 2.126 -4.981
C -0.749 0.403 -0.151
H 1.719 0.996 -3.354
H 0.214 -0.626 -2.308
H 0.708 1.829 -2.180
C -0.814 -0.081 2.400
H -1.544 0.036 3.201
H 2.391 1.452 -1.794
H -3.801 -0.703 -1.382
C 1.493 1.081 -2.291
O 0.384 -1.786 6.020
H 2.672 0.317 0.207
N -1.826 0.179 -5.120
H -2.248 1.046 1.253
H 1.797 -1.241 1.965
H -3.299 0.956 -0.945
C -1.803 -0.579 -0.624

Frequencies (harmonic, cm-1): 23, 25, 40, 44, 58, 84, 86, 102, 128, 141, 156, 172, 209, 216, 236, 237, 243, 278, 291, 315, 334, 350, 367, 393, 396, 423, 441, 451, 474, 514, 546, 572, 575, 629, 647, 677, 714, 755, 783, 786, 816, 831, 876, 890, 904, 918, 926, 930, 939, 942, 953, 971, 974, 996, 1021, 1045, 1047, 1064, 1083, 1094, 1123, 1134, 1164, 1177, 1192, 1200, 1208, 1217, 1234, 1253, 1258, 1282, 1290, 1294, 1304, 1306, 1318, 1332, 1338, 1352, 1365, 1372, 1388, 1396, 1406, 1410, 1416, 1418, 1424, 1432, 1439, 1473, 1486, 1489, 1493, 1500, 1503, 1512, 1514, 1516, 1528, 1704, 1770, 2981, 3000, 3016, 3021, 3025, 3029, 3033, 3038, 3049, 3055, 3062, 3068, 3075, 3077, 3098, 3100, 3101, 3105, 3111, 3112, 3144, 3232, 3846
Zero-point energy: 233.6 kcal/mol
Entropy at 298.15 K (vibrations below 60 cm^-1 counted as 60): 635.4 J/(mol K)
Rotational constants (GHz): 0.586, 0.143, 0.129

CC(C)[C@H]1CC[C@H](/C=N\O)CC[C@H]1C(=O)Cc1ncns1, C15H23N3O2S:

44
C15H23N3O2S
C -0.150 1.371 1.480
C 2.115 0.047 -3.852
H 2.251 1.152 0.597
H 1.665 1.181 2.655
H 1.104 3.079 1.012
C -0.608 -1.648 1.188
H -0.556 3.233 0.431
H -1.644 -0.386 -0.161
H 0.519 -0.112 2.960
C -1.968 -2.095 1.733
S -2.646 -0.410 3.905
O 0.407 -2.116 1.652
H 2.532 -2.474 -5.357
C -0.611 -0.700 0.005
C -4.065 0.773 2.393
N 2.384 -0.689 -4.860
C 1.725 0.419 -0.014
C -0.161 -1.549 -1.201
C 1.729 -0.406 -2.475
C 2.152 0.656 -1.462
H -1.221 1.220 1.655
H -0.193 3.435 2.148
H 2.052 -0.561 0.339
H 2.277 -1.330 -2.271
H 2.174 1.108 -4.070
C 0.214 0.592 0.194
H -0.134 1.236 -0.621
O 2.281 -2.054 -4.533
C 0.235 -0.771 -2.456
C 0.603 0.949 2.741
H -2.541 -2.525 0.910
C 0.060 2.867 1.252
H 0.686 -2.167 -0.895
N -3.572 -0.206 1.582
H -0.378 0.127 -2.576
H -0.972 -2.240 -1.445
H 1.751 1.625 -1.778
H -1.786 -2.855 2.489
H 3.240 0.745 -1.506
N -3.696 0.833 3.652
C -2.755 -0.955 2.286
H 0.045 -1.399 -3.326
H 0.217 1.503 3.597
H -4.762 1.498 2.001

Frequencies (harmonic, cm-1): 22, 38, 48, 52, 55, 61, 81, 97, 130, 154, 165, 197, 207, 218, 239, 245, 252, 270, 290, 307, 322, 354, 376, 399, 403, 430, 462, 475, 501, 549, 562, 580, 609, 641, 662, 686, 698, 731, 781, 799, 810, 840, 865, 886, 892, 907, 916, 923, 928, 930, 942, 963, 975, 995, 1028, 1048, 1059, 1068, 1082, 1097, 1115, 1144, 1158, 1166, 1196, 1198, 1208, 1212, 1229, 1255, 1276, 1294, 1296, 1298, 1308, 1320, 1327, 1338, 1349, 1356, 1366, 1374, 1380, 1386, 1390, 1406, 1408, 1418, 1419, 1431, 1434, 1467, 1489, 1491, 1493, 1498, 1502, 1508, 1514, 1519, 1527, 1704, 1765, 3000, 3004, 3018, 3025, 3030, 3031, 3041, 3044, 3049, 3051, 3059, 3063, 3080, 3092, 3092, 3097, 3106, 3108, 3134, 3147, 3157, 3232, 3846
Zero-point energy: 234.1 kcal/mol
Entropy at 298.15 K (vibrations below 60 cm^-1 counted as 60): 634.4 J/(mol K)
Rotational constants (GHz): 0.596, 0.145, 0.135